Calculated conformers (isolated molecules, atoms numbered as in the SMILES, hydrogens last, machine-learned potential, ±0.4 kJ/mol)

O[C@@H](c1nnc[nH]1)[C@@H]1CNCS[C@@H]1C[C@@H]1C[C@@H]2CCCN[C@@H]2C1:

conformer,shape,relative energy (kJ/mol)
1,H24-O1-C2-C3 -103°; O1-C2-C3-N4 178°; O1-C2-C8-C9 74°; S12-C13-C14-C15 165°; C13-C14-C15-C16 -64°; C2 on C8 axial; C14 on C13 equatorial; C16 on C17 equatorial; C23 on C22 axial,0.0
2,H24-O1-C2-C3 78°; O1-C2-C3-N4 -151°; O1-C2-C8-C9 -151°; S12-C13-C14-C15 64°; C13-C14-C15-C16 178°; C2 on C8 axial; C14 on C13 equatorial; C16 on C17 equatorial; C23 on C22 axial,9.2
3,H24-O1-C2-C3 0°; O1-C2-C3-N4 4°; O1-C2-C8-C9 -147°; S12-C13-C14-C15 171°; C13-C14-C15-C16 -62°; hydrogen bond O1-H···N4 2.05 Å; hydrogen bond N7-H···N10 2.08 Å,14.2
4,H24-O1-C2-C3 6°; O1-C2-C3-N4 2°; O1-C2-C8-C9 -75°; S12-C13-C14-C15 82°; C13-C14-C15-C16 54°; C2 on C8 axial; C14 on C13 equatorial; C16 on C17 equatorial; C23 on C22 axial; hydrogen bond O1-H···N4 2.01 Å,15.1
5,H24-O1-C2-C3 -160°; O1-C2-C3-N4 -178°; O1-C2-C8-C9 67°; S12-C13-C14-C15 64°; C13-C14-C15-C16 178°; hydrogen bond O1-H···N10 1.99 Å,16.3

O[C@@H](c1nnc[nH]1)[C@@H]1CNCS[C@@H]1C[C@@H]1C[C@H]2CCCN[C@H]2C1:

conformer,shape,relative energy (kJ/mol)
1,H24-O1-C2-C3 -156°; O1-C2-C3-N4 -172°; O1-C2-C8-C9 61°; S12-C13-C14-C15 73°; C13-C14-C15-C16 -75°; C2 on C8 axial; C14 on C13 equatorial; C16 on C17 equatorial; C23 on C22 axial; hydrogen bond O1-H···N10 1.92 Å,0.0
2,H24-O1-C2-C3 20°; O1-C2-C3-N4 -12°; O1-C2-C8-C9 54°; S12-C13-C14-C15 139°; C13-C14-C15-C16 -57°; C2 on C8 equatorial; C14 on C13 axial; C16 on C17 equatorial; C23 on C22 axial; hydrogen bond O1-H···N4 2.15 Å,7.7
3,H24-O1-C2-C3 4°; O1-C2-C3-N4 3°; O1-C2-C8-C9 50°; S12-C13-C14-C15 62°; C13-C14-C15-C16 -82°; C2 on C8 equatorial; C14 on C13 axial; C16 on C17 equatorial; C23 on C22 axial; hydrogen bond O1-H···N4 2.09 Å,14.0
4,H24-O1-C2-C3 -61°; O1-C2-C3-N4 103°; O1-C2-C8-C9 169°; S12-C13-C14-C15 56°; C13-C14-C15-C16 40°; C2 on C8 equatorial; C14 on C13 axial; C16 on C17 equatorial; C23 on C22 axial,15.6
5,H24-O1-C2-C3 -126°; O1-C2-C3-N4 175°; O1-C2-C8-C9 76°; S12-C13-C14-C15 75°; C13-C14-C15-C16 45°,21.9

O[C@@H](c1nnc[nH]1)[C@@H]1CNCS[C@@H]1C[C@H]1C[C@H]2CCCN[C@H]2C1:

conformer,shape,relative energy (kJ/mol)
1,H24-O1-C2-C3 -100°; O1-C2-C3-N4 173°; O1-C2-C8-C9 73°; S12-C13-C14-C15 63°; C13-C14-C15-C16 60°,0.0
2,H24-O1-C2-C3 7°; O1-C2-C3-N4 -1°; O1-C2-C8-C9 -72°; S12-C13-C14-C15 64°; C13-C14-C15-C16 59°; hydrogen bond O1-H···N4 2.01 Å,4.9
3,H24-O1-C2-C3 3°; O1-C2-C3-N4 2°; O1-C2-C8-C9 -143°; S12-C13-C14-C15 147°; C13-C14-C15-C16 63°; hydrogen bond O1-H···N4 2.04 Å; hydrogen bond N7-H···N10 2.04 Å,13.7
4,H24-O1-C2-C3 -4°; O1-C2-C3-N4 9°; O1-C2-C8-C9 -150°; S12-C13-C14-C15 159°; C13-C14-C15-C16 -39°; hydrogen bond O1-H···N4 2.05 Å; hydrogen bond N7-H···N10 2.10 Å,21.3
5,H24-O1-C2-C3 60°; O1-C2-C3-N4 -122°; O1-C2-C8-C9 -66°; S12-C13-C14-C15 57°; C13-C14-C15-C16 59°,24.0

O=[N+]([O-])c1nc([C@@H](S)Br)c(S)s1:

conformer,shape,relative energy (kJ/mol)
1,O1-N2-C4-N5 179°; N5-C6-C7-S8 -34°; C6-C7-S8-H14 42°; C6-C10-S11-H15 59°,0.0
2,O1-N2-C4-N5 2°; N5-C6-C7-S8 -47°; C6-C7-S8-H14 46°; C6-C10-S11-H15 -112°,2.1
3,O1-N2-C4-N5 1°; N5-C6-C7-S8 115°; C6-C7-S8-H14 52°; C6-C10-S11-H15 -45°,6.1
4,O1-N2-C4-N5 -180°; N5-C6-C7-S8 118°; C6-C7-S8-H14 179°; C6-C10-S11-H15 17°,8.7
5,O1-N2-C4-N5 179°; N5-C6-C7-S8 124°; C6-C7-S8-H14 177°; C6-C10-S11-H15 -154°,12.9

CC(C)[C@@H]1CC[C@@H](Sc2ccc3nccc(N(C)C)c3c2)OC1:

conformer,shape,relative energy (kJ/mol)
1,C1-C2-C4-C5 69°; C6-C7-S8-C9 -166°; C7-S8-C9-C10 168°; C15-C16-N17-C18 116°; C2 on C4 equatorial; S8 on C7 equatorial,0.0
2,C1-C2-C4-C5 -54°; C6-C7-S8-C9 52°; C7-S8-C9-C10 -143°; C15-C16-N17-C18 15°; C2 on C4 equatorial; S8 on C7 equatorial,1.5
3,C1-C2-C4-C5 -57°; C6-C7-S8-C9 52°; C7-S8-C9-C10 72°; C15-C16-N17-C18 14°; C2 on C4 equatorial; S8 on C7 equatorial,1.9
4,C1-C2-C4-C5 -57°; C6-C7-S8-C9 55°; C7-S8-C9-C10 72°; C15-C16-N17-C18 14°; C2 on C4 equatorial; S8 on C7 equatorial,1.9
5,C1-C2-C4-C5 70°; C6-C7-S8-C9 -156°; C7-S8-C9-C10 -37°; C15-C16-N17-C18 14°; C2 on C4 equatorial; S8 on C7 equatorial,3.6

CS(=O)(=O)[C@@H]1C[C@@H](O)CO1:

conformer,shape,relative energy (kJ/mol)
1,C1-S2-C5-C6 173°; C6-C7-O8-H18 69°,0.0
2,C1-S2-C5-C6 174°; C6-C7-O8-H18 174°,1.4
3,C1-S2-C5-C6 171°; C6-C7-O8-H18 -88°,5.1
4,C1-S2-C5-C6 -63°; C6-C7-O8-H18 72°,16.8
5,C1-S2-C5-C6 71°; C6-C7-O8-H18 171°,17.7